Proton affinities of CS(=O)C=CC#N (computed, gas phase, 298.15 K, from a machine-learned potential, ±0.019 eV)

{"ion_formed": "CS(=[OH+])C=CC#N", "atom": "O", "proton_affinity_ev": 8.699}